Bond lengths and angles, computed (isolated molecules, atoms numbered as in the SMILES, hydrogens last):

CCCOC(=O)CC:

bond	length (Å)
C1-C2	1.522
C2-C3	1.510
C3-O4	1.438
O4-C5	1.344
C5=O6	1.205
C5-C7	1.506
C7-C8	1.517

angle	value (degrees)
C1-C2-C3	112.8
C2-C3-O4	107.6
C3-O4-C5	115.0
O4-C5-O6	123.4
O4-C5-C7	111.1
O6-C5-C7	125.5
C5-C7-C8	112.4

CCCOC(=O)CC(F)(F)F:

bond	length (Å)
C1-C2	1.522
C2-C3	1.513
C3-O4	1.445
O4-C5	1.336
C5=O6	1.202
C5-C7	1.513
C7-C8	1.509
C8-F9	1.337
C8-F10	1.333
C8-F11	1.337

angle	value (degrees)
C1-C2-C3	112.8
C2-C3-O4	111.0
C3-O4-C5	115.5
O4-C5-O6	125.3
O4-C5-C7	110.8
O6-C5-C7	123.9
C5-C7-C8	111.6
C7-C8-F9	110.3
C7-C8-F10	112.1
C7-C8-F11	111.9
F9-C8-F10	107.6
F9-C8-F11	107.4
F10-C8-F11	107.3

CCCOC(=O)CC(N)=O:

bond	length (Å)
C1-C2	1.521
C2-C3	1.509
C3-O4	1.444
O4-C5	1.333
C5=O6	1.210
C5-C7	1.507
C7-C8	1.524
C8-N9	1.350
C8=O10	1.216

angle	value (degrees)
C1-C2-C3	113.0
C2-C3-O4	107.4
C3-O4-C5	115.4
O4-C5-O6	123.3
O4-C5-C7	110.9
O6-C5-C7	125.8
C5-C7-C8	117.7
C7-C8-N9	116.4
C7-C8-O10	119.6
N9-C8-O10	123.8

CCCOC(=O)CCC(C)=O:

bond	length (Å)
C1-C2	1.522
C2-C3	1.514
C3-O4	1.442
O4-C5	1.338
C5=O6	1.207
C5-C7	1.507
C7-C8	1.514
C8-C9	1.515
C9-C10	1.504
C9=O11	1.212

angle	value (degrees)
C1-C2-C3	112.7
C2-C3-O4	111.1
C3-O4-C5	115.7
O4-C5-O6	124.3
O4-C5-C7	111.3
O6-C5-C7	124.4
C5-C7-C8	110.7
C7-C8-C9	111.8
C8-C9-C10	116.4
C8-C9-O11	121.4
C10-C9-O11	122.2

CCCOC(=O)CO:

bond	length (Å)
C1-C2	1.521
C2-C3	1.509
C3-O4	1.444
O4-C5	1.330
C5=O6	1.207
C5-C7	1.508
C7-O8	1.400

angle	value (degrees)
C1-C2-C3	112.9
C2-C3-O4	107.6
C3-O4-C5	115.2
O4-C5-O6	124.9
O4-C5-C7	112.3
O6-C5-C7	122.8
C5-C7-O8	110.6

CCCOC(=O)CS:

bond	length (Å)
C1-C2	1.522
C2-C3	1.514
C3-O4	1.443
O4-C5	1.341
C5=O6	1.203
C5-C7	1.506
C7-S8	1.814

angle	value (degrees)
C1-C2-C3	112.9
C2-C3-O4	111.6
C3-O4-C5	115.7
O4-C5-O6	124.6
O4-C5-C7	110.7
O6-C5-C7	124.7
C5-C7-S8	112.0